Calculated geometry (gas phase, Å, at the energy minimum)

23
C8H6F2N4O3
C 1.385 -0.209 0.233
O -2.796 2.662 0.271
C -0.489 2.578 0.639
H -4.235 3.779 1.266
C 1.827 -1.308 0.022
C 0.799 3.042 0.974
N -0.420 1.292 0.319
H 1.108 4.025 1.279
O -1.749 4.537 0.946
C -1.734 3.371 0.638
H -4.784 2.698 -0.047
O 2.475 -4.697 -0.730
H 3.479 -2.710 -0.009
N 1.657 2.045 0.860
H 0.685 -5.652 -1.029
N 0.878 1.020 0.466
C 1.719 -5.666 -1.358
N 1.689 -3.544 -0.617
C 2.420 -2.578 -0.200
H -3.958 4.238 -0.423
F 2.306 -6.829 -1.077
C -4.024 3.403 0.269
F 1.762 -5.496 -2.691
SMILES: COC(=O)c1cnn(C#C/C=N/OC(F)F)n1